# Calculated bonds broken and formed (isolated molecules, 298.15 K, bond dissociation enthalpies in kJ/mol, from a machine-learned potential, ±2 kJ/mol)

C#Cc1cccc(C#N)c1 + hydrogen chloride (Cl) → C#Cc1ccc(Cl)c(C#N)c1 + hydrogen ([H][H]): ΔH 72 kJ/mol
  broken: C-H in C#Cc1cccc(C#N)c1 481, Cl-H in hydrogen chloride (Cl) 431
  formed: C-Cl in C#Cc1ccc(Cl)c(C#N)c1 405, H-H in hydrogen ([H][H]) 435

CS(=O)(=O)CC=CC1CC1 + hydrogen peroxide (OO) → CS(=O)(=O)CC(O)=CC1CC1 + water (O): ΔH -295 kJ/mol
  broken: C-H in CS(=O)(=O)CC=CC1CC1 461, O-O in hydrogen peroxide (OO) 210
  formed: C-O in CS(=O)(=O)CC(O)=CC1CC1 470, H-O in water (O) 496

CC(=O)Nc1cccc(CCCl)c1 + ammonia (N) → CC(=O)Nc1cccc(N)c1 + chloroethane (CCCl): ΔH 17 kJ/mol
  broken: C-C in CC(=O)Nc1cccc(CCCl)c1 431, N-H in ammonia (N) 449
  formed: C-N in CC(=O)Nc1cccc(N)c1 438, C-H in chloroethane (CCCl) 425

C#CCOC(=O)c1cccc(C)c1 + hydrogen sulfide (S) → Cc1cccc(C(=O)OCS)c1 + acetylene (C#C): ΔH 18 kJ/mol
  broken: C-C in C#CCOC(=O)c1cccc(C)c1 506, S-H in hydrogen sulfide (S) 380
  formed: C-S in Cc1cccc(C(=O)OCS)c1 311, C-H in acetylene (C#C) 557

CN(C)CNC(=O)CP(=O)(O)O + hydrogen ([H][H]) → trimethylamine (CN(C)C) + NC(=O)CP(=O)(O)O: ΔH -38 kJ/mol
  broken: C-N in CN(C)CNC(=O)CP(=O)(O)O 397, H-H in hydrogen ([H][H]) 435
  formed: C-H in trimethylamine (CN(C)C) 387, N-H in NC(=O)CP(=O)(O)O 483

COCC1C=CC2=CC=CC21 + ammonia (N) → NCC1C=CC2=CC=CC21 + methanol (CO): ΔH 6 kJ/mol
  broken: C-O in COCC1C=CC2=CC=CC21 361, N-H in ammonia (N) 449
  formed: C-N in NCC1C=CC2=CC=CC21 366, O-H in methanol (CO) 438